# Bond strengths, computed (isolated molecules, 298.15 K, ±0.5 kcal/mol)

## COCC1=NCCO1

bond	radicals formed	bond dissociation enthalpy (kcal/mol)
C-O	methoxy radical, C[O] + [CH2]C1=NCCO1	74.9
C-O	methyl radical, [CH3] + [O]CC1=NCCO1	84.3
C-H	CO[CH]C1=NCCO1 + hydrogen atom, [H]	86.4
C-H	COCC1=N[CH]CO1 + hydrogen atom, [H]	87.0
C-H	COCC1=NC[CH]O1 + hydrogen atom, [H]	95.2
C-H	[CH2]OCC1=NCCO1 + hydrogen atom, [H]	96.5
C-C	[CH2]OC + [C]1=NCCO1	102.2

## NC1CSC(N)C1

bond	radicals formed	bond dissociation enthalpy (kcal/mol)
C-N	NC1C[CH]SC1 + amino radical, [NH2]	79.3
C-N	amino radical, [NH2] + NC1C[CH]CS1	85.2
C-H	NC1[CH]SC(N)C1 + hydrogen atom, [H]	90.0
C-H	N[C]1CC(N)CS1 + hydrogen atom, [H]	90.1
C-H	N[C]1CSC(N)C1 + hydrogen atom, [H]	90.9
N-H	[NH]C1CC(N)CS1 + hydrogen atom, [H]	99.2
C-H	NC1[CH]C(N)SC1 + hydrogen atom, [H]	99.8
N-H	[NH]C1CSC(N)C1 + hydrogen atom, [H]	101.0

## CCC=CCN[N+](=O)[O-]

bond	radicals formed	bond dissociation enthalpy (kcal/mol)
N-N	CCC=CC[NH] + O=[N+][O-]	51.4
C-C	methyl radical, [CH3] + [CH2]C=CCN[N+](=O)[O-]	75.5
C-N	[CH2]C=CCC + [NH][N+](=O)[O-]	76.5
C-H	CCC=C[CH]N[N+](=O)[O-] + hydrogen atom, [H]	81.9
C-H	C[CH]C=CCN[N+](=O)[O-] + hydrogen atom, [H]	84.9
C-C	[CH]=CCC + [CH2]N[N+](=O)[O-]	95.8
N-H	CCC=CC[N][N+](=O)[O-] + hydrogen atom, [H]	100.4
C-C	ethyl radical, [CH2]C + [CH]=CCN[N+](=O)[O-]	100.9
C-H	[CH2]CC=CCN[N+](=O)[O-] + hydrogen atom, [H]	101.8
C-H	CC[C]=CCN[N+](=O)[O-] + hydrogen atom, [H]	107.9
C-H	CCC=[C]CN[N+](=O)[O-] + hydrogen atom, [H]	109.4

## C=Cc1cnccc1S

bond	radicals formed	bond dissociation enthalpy (kcal/mol)
S-H	C=Cc1cnccc1[S] + hydrogen atom, [H]	83.5
C-S	C=Cc1[c]ccnc1 + sulfanyl radical, [SH]	86.9
C-H	C=[C]c1cnccc1S + hydrogen atom, [H]	101.3
C-H	C=Cc1[c]nccc1S + hydrogen atom, [H]	106.4
C-H	C=Cc1cn[c]cc1S + hydrogen atom, [H]	107.6
C-H	[CH]=Cc1cnccc1S + hydrogen atom, [H]	111.3
C-H	C=Cc1cnc[c]c1S + hydrogen atom, [H]	113.1
C-C	vinyl radical, [CH]=C + Sc1[c]cncc1	116.1

## c1[nH]cc2c1CCC2

bond	radicals formed	bond dissociation enthalpy (kcal/mol)
C-H	[CH]1CCc2c[nH]cc21 + hydrogen atom, [H]	88.3
N-H	C1=C2CCCC2=C[N]1 + hydrogen atom, [H]	93.9
C-H	[CH]1Cc2c[nH]cc2C1 + hydrogen atom, [H]	97.0
C-H	[c]1[nH]cc2c1CCC2 + hydrogen atom, [H]	119.0

## CCC(=O)C=CCC=O

bond	radicals formed	bond dissociation enthalpy (kcal/mol)
C-C	[CH2]C=CC(=O)CC + formyl radical, [CH]=O	65.4
C-H	CCC(=O)C=C[CH]C=O + hydrogen atom, [H]	77.9
C-C	ethyl radical, [CH2]C + O=[C]C=CCC=O	83.8
C-C	methyl radical, [CH3] + [CH2]C(=O)C=CCC=O	84.8
C-H	CCC(=O)C=CC[C]=O + hydrogen atom, [H]	89.4
C-H	C[CH]C(=O)C=CCC=O + hydrogen atom, [H]	90.8
C-C	[CH]=CC(=O)CC + [CH2]C=O	93.4
C-C	CC[C]=O + [CH]=CCC=O	96.3
C-H	[CH2]CC(=O)C=CCC=O + hydrogen atom, [H]	101.8
C-H	CCC(=O)C=[C]CC=O + hydrogen atom, [H]	108.0
C-H	CCC(=O)[C]=CCC=O + hydrogen atom, [H]	110.3

## C#CCC1NC1N

bond	radicals formed	bond dissociation enthalpy (kcal/mol)
C-C	C#C[CH2] + NC1[CH]N1	84.1
C-H	C#C[CH]C1NC1N + hydrogen atom, [H]	86.6
C-N	C#CCC1[CH]N1 + amino radical, [NH2]	95.3
N-H	C#CCC1NC1[NH] + hydrogen atom, [H]	96.9
N-H	C#CCC1[N]C1N + hydrogen atom, [H]	97.4
C-H	C#CCC1N[C]1N + hydrogen atom, [H]	99.5
C-H	C#CC[C]1NC1N + hydrogen atom, [H]	102.1
C-C	[C]#C + [CH2]C1NC1N	122.8
C-H	[C]#CCC1NC1N + hydrogen atom, [H]	133.3

## OCc1cccnn1

bond	radicals formed	bond dissociation enthalpy (kcal/mol)
C-H	O[CH]c1cccnn1 + hydrogen atom, [H]	79.9
C-O	hydroxyl radical, [OH] + [CH2]c1cccnn1	84.9
C-C	[CH2]O + [c]1cccnn1	98.8
O-H	[O]Cc1cccnn1 + hydrogen atom, [H]	106.3
C-H	OCc1cc[c]nn1 + hydrogen atom, [H]	109.4
C-H	OCc1[c]ccnn1 + hydrogen atom, [H]	111.4
C-H	OCc1c[c]cnn1 + hydrogen atom, [H]	112.0